Deprotonation enthalpies (calculated, isolated molecules, 298.15 K, ±0.5 kcal/mol)

CSc1nc(NC(C)=O)co1:

ion formed: atom, deprotonation enthalpy (kcal/mol)
CSc1nc([N-]C(C)=O)co1: N, 346.2
[CH2-]C(=O)Nc1coc(SC)n1: C, 366.9

CC(=O)OCPc1ccc(F)cc1:

[CH2-]C(=O)OCPc1ccc(F)cc1: C, 362.2

C#Cc1cnc(C(C)C)nc1:

[C-]#Cc1cnc(C(C)C)nc1: C, 363.3